# Reaction enthalpies from bond strengths, calculated (gas phase, 298.15 K, bond dissociation enthalpies in kcal/mol, machine-learned potential, ±0.5 kcal/mol)

C=Cc1cncs1 + Cl (hydrogen chloride) → C=Cc1scnc1Cl + [H][H] (hydrogen); broken C-H in C=Cc1cncs1 114.5, Cl-H in Cl (hydrogen chloride) 103.0; formed C-Cl in C=Cc1scnc1Cl 97.5, H-H in [H][H] (hydrogen) 104.1; ΔH 217.5 - 201.6 = 15.9 kcal/mol

CCc1cncs1 + ClCl (chlorine) → Clc1cncs1 + CCCl (chloroethane); broken C-C in CCc1cncs1 108.5, Cl-Cl in ClCl (chlorine) 57.8; formed C-Cl in Clc1cncs1 97.6, C-Cl in CCCl (chloroethane) 84.7; ΔH 166.3 - 182.3 = -16.0 kcal/mol

CN(C)c1cncs1 + O (water) → CO (methanol) + CNc1cncs1; broken C-N in CN(C)c1cncs1 63.1, O-H in O (water) 118.6; formed C-O in CO (methanol) 91.8, N-H in CNc1cncs1 79.4; ΔH 181.7 - 171.2 = 10.5 kcal/mol